Computed enthalpies of isomers (gas phase, 298.15 K):

**C14H22O5 (±1.2 kJ/mol)**

| isomer | enthalpy above the lowest of these (kJ/mol) |
| --- | --- |
| C=C[C@H]1[C@H](C)[C@@](C=O)(C(=O)OC)C[C@@]1(CO)CCO | 17.0 |
| C=C[C@H]1[C@H](C)[C@@](C=O)(C(=O)OC)C[C@]1(CO)CCO | 16.8 |
| C=C[C@H]1[C@H](C)[C@](C=O)(C(=O)OC)C[C@@]1(CO)CCO | 14.2 |
| C=C[C@H]1[C@H](C)[C@](C=O)(C(=O)OC)C[C@]1(CO)CCO | 0.0 |

**C16H12N2 (±3 kJ/mol)**

| isomer | enthalpy above the lowest of these (kJ/mol) |
| --- | --- |
| N#Cc1ccc(C=C=Cc2ccc(N)cc2)cc1 | 121.6 |
| N#CC[C@H](c1ccccc1)c1ccc(C#N)cc1 | 23.4 |
| N#Cc1ccc(CCc2ccc(C#N)cc2)cc1 | 9.1 |
| N#CCCc1cccc(-c2ccc(C#N)cc2)c1 | 0.0 |

**C11H13NO2 (±1 kJ/mol)**

| isomer | enthalpy above the lowest of these (kJ/mol) |
| --- | --- |
| CC(=O)C[C@H]1O[C@@H]1c1ccc(N)cc1 | 1.4 |
| CC(=O)C[C@H]1O[C@H]1c1ccc(N)cc1 | 0.0 |

**C7H12N2O3 (±2 kJ/mol)**

| isomer | enthalpy above the lowest of these (kJ/mol) |
| --- | --- |
| CN(C)[C@H]1CC[C@@H]([N+](=O)[O-])C1=O | 429.2 |
| NC[C@H]1CCC(=O)[C@H]([N+](=O)[O-])C1 | 360.9 |
| NC[C@H]1C[C@H]([N+](=O)[O-])CCC1=O | 339.6 |
| CO[C@H]1C(=O)NC(=O)[C@@H]1N(C)C | 136.6 |
| COC[C@H]1C(=O)N[C@H]1NC(C)=O | 129.8 |
| CN(C)[C@H]1C(=O)NC(=O)[C@@H]1CO | 76.8 |
| COC[C@H]1C(=O)NC(=O)[C@@H]1CN | 61.8 |
| C=C(C)N[C@H](NC(C)=O)C(=O)O | 38.7 |
| CC(=O)N[C@H]1CO[C@@H](C(N)=O)C1 | 24.9 |
| CC(=O)N[C@H]1C[C@@H](C(N)=O)CO1 | 21.4 |
| NC[C@H]1C(=O)NC(=O)[C@@H]1CCO | 19.6 |
| NC(=O)[C@H]1CCC[C@@H](C(N)=O)O1 | 0.0 |